**Geometry and vibrations (calculated, isolated molecules, Å, at the energy minimum)**

**C=C/C=C(/C(=O)CC=C)N(C)C, C10H15NO**

27
C=C/C=C(/C(=O)CC=C)N(C)C C10H15NO
H 2.372 -0.792 -1.335
H 1.685 1.222 2.126
C -0.968 -0.080 1.074
C -3.109 1.478 -1.348
C 2.204 0.634 1.360
H 0.800 -2.363 1.892
C 1.399 -1.496 2.166
H 2.321 1.242 0.465
H 3.195 0.375 1.733
H -0.626 -0.039 -1.544
H -2.308 -0.866 -0.453
H 2.403 -1.845 2.406
C 1.474 -0.473 -1.847
H -2.752 1.979 0.656
C 0.285 -0.371 0.320
H 0.578 0.052 -3.688
H -3.116 0.714 -2.115
O -0.917 0.252 2.245
C -2.748 1.199 -0.097
C -2.318 -0.159 0.375
N 1.491 -0.593 1.028
H -3.016 -0.519 1.132
C 1.471 -0.274 -3.172
H 0.961 -1.032 3.053
H 2.360 -0.429 -3.765
H -3.415 2.473 -1.635
C 0.293 -0.291 -1.030

Vibrational wavenumbers, cm⁻¹: 28, 45, 54, 97, 108, 133, 178, 188, 214, 226, 246, 268, 327, 347, 381, 409, 423, 466, 546, 583, 674, 704, 753, 803, 909, 918, 934, 939, 946, 956, 978, 1025, 1040, 1048, 1076, 1109, 1120, 1180, 1187, 1220, 1245, 1272, 1291, 1303, 1312, 1320, 1400, 1440, 1452, 1456, 1474, 1485, 1489, 1499, 1514, 1529, 1626, 1675, 1687, 1719, 2994, 3017, 3057, 3077, 3087, 3118, 3119, 3121, 3140, 3146, 3164, 3183, 3192, 3236, 3243
Zero-point energy: 144.2 kcal/mol
Entropy at 298.15 K (vibrations below 60 cm^-1 counted as 60): 490.6 J/(mol K)
Rotational constants (GHz): 0.983, 0.766, 0.485

**CC(=O)[C@H]1C[C@@H](CO)CO1, C7H12O3**

22
CC(=O)[C@H]1C[C@@H](CO)CO1 C7H12O3
O -0.242 -0.172 -3.225
H 0.969 1.983 -0.889
H 1.419 1.756 1.431
C 0.751 0.978 1.061
C -0.482 0.940 1.952
H -2.152 -1.622 -2.448
C -1.479 -1.434 -1.618
H -0.977 -0.799 1.240
O -1.446 -0.006 1.517
C -0.336 -0.585 -2.090
C 0.715 -0.173 -1.079
H 1.675 -0.125 -1.600
H -0.179 0.728 2.983
O 0.802 -1.101 -0.003
H 2.520 -0.273 0.804
C 1.456 -0.380 1.038
H 1.352 -0.950 1.959
H -2.007 -0.919 -0.814
H -1.102 -2.370 -1.210
H -0.983 1.908 1.943
H -0.666 1.428 -0.528
C 0.391 1.189 -0.424

Vibrational wavenumbers, cm⁻¹: 48, 76, 137, 160, 200, 204, 267, 293, 362, 404, 436, 503, 532, 591, 643, 766, 806, 823, 907, 948, 974, 986, 1002, 1028, 1039, 1064, 1108, 1114, 1143, 1208, 1223, 1242, 1278, 1288, 1313, 1328, 1357, 1371, 1381, 1399, 1402, 1446, 1477, 1488, 1497, 1520, 1528, 1774, 3006, 3016, 3036, 3047, 3074, 3078, 3090, 3105, 3122, 3137, 3168, 3786
Zero-point energy: 118.3 kcal/mol
Entropy at 298.15 K (vibrations below 60 cm^-1 counted as 60): 411.8 J/(mol K)
Rotational constants (GHz): 2.221, 0.991, 0.892

**CC(=O)C(C)(C)CS(C)(=O)=O, C7H14O3S**

25
CC(=O)C(C)(C)CS(C)(=O)=O C7H14O3S
C -0.096 -0.156 1.956
C -2.162 0.348 0.651
H -0.326 0.682 2.613
H -0.123 2.704 1.468
H -0.807 -2.048 0.173
H 2.356 -1.396 -2.797
O 2.109 -0.538 -0.140
H -2.356 1.228 1.265
C -0.059 1.304 -0.157
H 1.461 2.016 1.136
H 0.980 -0.308 1.944
O 1.475 -2.904 -0.549
H 1.035 -0.184 -2.707
C -0.456 -1.150 -0.334
H -2.592 0.511 -0.335
H -0.565 -1.044 2.381
O -0.143 1.391 -1.366
C -0.651 0.082 0.553
H -0.998 -1.037 -1.271
H 0.663 -1.918 -3.015
H 0.788 3.242 0.033
S 1.253 -1.505 -0.776
C 1.321 -1.214 -2.514
H -2.659 -0.502 1.118
C 0.552 2.396 0.670

Vibrational wavenumbers, cm⁻¹: 58, 60, 113, 151, 180, 214, 227, 236, 246, 266, 283, 302, 307, 354, 364, 387, 468, 495, 527, 553, 607, 694, 734, 760, 861, 918, 957, 974, 983, 988, 991, 1021, 1057, 1129, 1161, 1178, 1212, 1279, 1305, 1324, 1353, 1362, 1394, 1401, 1425, 1446, 1460, 1468, 1472, 1484, 1497, 1499, 1512, 1529, 1755, 3033, 3044, 3049, 3060, 3074, 3110, 3115, 3123, 3125, 3138, 3151, 3167, 3168, 3181
Zero-point energy: 130.8 kcal/mol
Entropy at 298.15 K (vibrations below 60 cm^-1 counted as 60): 464.0 J/(mol K)
Rotational constants (GHz): 1.501, 0.766, 0.698

**Oc1ccc2c(c1)CC[C@H](/N=N/c1cccc3n[nH]cc13)CO2, C17H16N4O2**

39
Oc1ccc2c(c1)CC[C@H](/N=N/c1cccc3n[nH]cc13)CO2 C17H16N4O2
C -0.490 0.322 2.026
N -0.736 0.562 -0.979
H 0.187 -4.204 -1.842
H -3.047 1.055 -3.911
C -1.716 -2.542 -3.550
C -1.297 -1.535 -2.631
N -1.463 0.880 -1.945
C 3.268 0.818 2.237
H -2.931 -3.032 -5.281
H -0.777 2.620 -0.605
O 2.545 0.584 5.827
N -0.364 -3.459 -2.228
C 1.122 0.481 3.956
C 0.893 0.503 2.584
N -1.136 -3.726 -3.290
H -1.173 0.129 2.853
O 1.817 0.685 0.363
H 1.437 2.717 0.417
H 4.091 0.946 1.547
H 4.490 0.888 4.006
H 3.474 0.681 6.048
H -0.511 -0.556 1.377
C -0.407 -2.187 -1.784
C 1.985 0.685 1.730
C -2.676 0.046 -3.803
C -0.999 1.531 1.237
C -0.377 1.710 -0.146
H -0.828 2.443 1.814
H 0.176 -1.844 -0.950
H -2.078 1.437 1.098
H 1.484 1.937 -1.176
H -3.782 -0.714 -5.496
H 0.300 0.342 4.645
C -1.803 -0.212 -2.776
C 1.142 1.828 -0.148
C 3.487 0.783 3.610
C -3.090 -0.971 -4.706
C -2.627 -2.254 -4.596
C 2.408 0.620 4.468

Vibrational wavenumbers, cm⁻¹: 14, 23, 37, 74, 91, 119, 135, 184, 213, 215, 230, 268, 283, 315, 329, 333, 358, 367, 398, 424, 453, 473, 488, 493, 535, 558, 579, 596, 608, 612, 637, 643, 692, 710, 724, 740, 744, 748, 767, 807, 826, 830, 854, 886, 890, 907, 921, 925, 945, 954, 982, 987, 988, 1010, 1058, 1066, 1077, 1095, 1115, 1135, 1144, 1170, 1171, 1202, 1210, 1215, 1229, 1253, 1264, 1282, 1286, 1306, 1322, 1338, 1356, 1360, 1365, 1386, 1390, 1402, 1415, 1418, 1478, 1483, 1484, 1493, 1498, 1506, 1538, 1539, 1550, 1598, 1641, 1672, 1674, 3018, 3028, 3038, 3045, 3083, 3095, 3101, 3172, 3189, 3191, 3204, 3205, 3214, 3297, 3663, 3848
Zero-point energy: 195.1 kcal/mol
Entropy at 298.15 K (vibrations below 60 cm^-1 counted as 60): 568.8 J/(mol K)
Rotational constants (GHz): 0.666, 0.118, 0.110

**N#CCCBCO, C4H8BNO**

15
N#CCCBCO C4H8BNO
H -0.451 -0.046 2.497
H -1.563 0.012 -0.365
H 1.489 -0.495 0.704
C -0.771 1.791 1.582
C 0.915 -0.472 -1.618
H 0.669 0.546 -1.967
H 0.213 -1.133 -2.143
H -1.168 -1.421 0.550
C -0.882 -0.371 0.397
C -1.094 0.370 1.722
H -2.124 0.291 2.069
N -0.508 2.905 1.420
O 2.265 -0.807 -1.906
H 2.406 -0.724 -2.850
B 0.605 -0.446 -0.094

Vibrational wavenumbers, cm⁻¹: 40, 74, 126, 153, 218, 309, 333, 371, 393, 501, 544, 649, 859, 867, 950, 990, 1013, 1037, 1071, 1145, 1177, 1219, 1249, 1260, 1358, 1363, 1425, 1440, 1464, 1485, 2295, 2627, 2936, 2991, 2996, 3064, 3075, 3113, 3852
Zero-point energy: 74.4 kcal/mol
Entropy at 298.15 K (vibrations below 60 cm^-1 counted as 60): 382.9 J/(mol K)
Rotational constants (GHz): 5.146, 1.139, 0.996

**O=C(Nc1nccc2snnc12)c1ccccc1, C12H8N4OS**

26
O=C(Nc1nccc2snnc12)c1ccccc1 C12H8N4OS
H 1.694 -1.369 4.718
C 0.373 1.796 -3.643
C -0.694 2.666 -3.665
H 0.870 -4.312 1.717
C 1.358 -1.622 3.723
S -3.090 3.322 -2.280
C 0.490 -2.277 1.161
C 1.339 -2.952 3.311
N 0.619 0.900 -2.663
C -1.388 1.610 -1.599
H -0.822 3.374 -4.469
H 0.937 0.417 3.158
O -0.242 1.263 1.121
C 0.901 -3.279 2.033
N -2.410 1.521 -0.676
C -1.607 2.552 -2.610
C 0.076 0.179 0.690
H 0.119 -2.541 0.181
N -3.355 2.334 -0.882
H 0.763 -0.794 -0.975
N 0.076 -0.121 -0.670
H 1.097 1.806 -4.446
C 0.942 -0.621 2.857
C 0.515 -0.944 1.570
C -0.221 0.823 -1.649
H 1.660 -3.732 3.986

Vibrational wavenumbers, cm⁻¹: 32, 38, 52, 105, 131, 152, 195, 206, 277, 289, 311, 408, 412, 418, 467, 483, 502, 542, 574, 578, 609, 625, 646, 666, 700, 712, 717, 780, 790, 806, 820, 865, 902, 909, 950, 981, 997, 998, 1014, 1019, 1048, 1095, 1101, 1118, 1176, 1198, 1216, 1234, 1271, 1311, 1328, 1335, 1352, 1378, 1429, 1478, 1487, 1511, 1533, 1582, 1631, 1632, 1652, 1770, 3184, 3190, 3193, 3200, 3209, 3215, 3226, 3599
Zero-point energy: 116.6 kcal/mol
Entropy at 298.15 K (vibrations below 60 cm^-1 counted as 60): 495.2 J/(mol K)
Rotational constants (GHz): 1.023, 0.195, 0.175